**Calculated enthalpies of homolysis (isolated molecules, 298.15 K, machine-learned potential, ±2 kJ/mol)**

C#CC(C)CCCl:

bond: radicals formed; enthalpy of homolysis (kJ/mol)
C-C: C#C[CH]C + [CH2]CCl; 326.5
C-C: C#C[CH]CCCl + methyl radical, [CH3]; 331.9
C-Cl: C#CC(C)C[CH2] + chlorine atom, [Cl]; 357.6
C-H: C#C[C](C)CCCl + hydrogen atom, [H]; 366.6
C-C: C#CC([CH2])C + [CH2]Cl; 378.7
C-H: C#CC(C)C[CH]Cl + hydrogen atom, [H]; 410.0
C-H: C#CC(C)[CH]CCl + hydrogen atom, [H]; 417.2
C-H: C#CC([CH2])CCCl + hydrogen atom, [H]; 429.8
C-C: [C]#C + C[CH]CCCl; 520.6
C-H: [C]#CC(C)CCCl + hydrogen atom, [H]; 556.7

COC(=O)c1cccc(C(=O)OCC(=O)O)c1:

C-O: COC(=O)c1cccc(C([O])=O)c1 + [CH2]C(=O)O; 347.0
C-O: methyl radical, [CH3] + [O]C(=O)c1cccc(C(=O)OCC(=O)O)c1; 368.6
C-C: [CH2]OC(=O)c1cccc(C(=O)OC)c1 + O=[C]O; 373.8
C-H: COC(=O)c1cccc(C(=O)O[CH]C(=O)O)c1 + hydrogen atom, [H]; 386.3
C-H: [CH2]OC(=O)c1cccc(C(=O)OCC(=O)O)c1 + hydrogen atom, [H]; 415.3
C-O: methoxy radical, C[O] + O=[C]c1cccc(C(=O)OCC(=O)O)c1; 422.4
C-O: COC(=O)c1cccc([C]=O)c1 + [O]CC(=O)O; 424.2
C-C: CO[C]=O + O=C(O)COC(=O)c1c[c]ccc1; 451.0
C-O: COC(=O)c1cccc(C(=O)OC[C]=O)c1 + hydroxyl radical, [OH]; 456.7
C-C: COC(=O)c1c[c]ccc1 + O=[C]OCC(=O)O; 456.9
O-H: COC(=O)c1cccc(C(=O)OCC([O])=O)c1 + hydrogen atom, [H]; 466.0
C-H: COC(=O)c1c[c]cc(C(=O)OCC(=O)O)c1 + hydrogen atom, [H]; 474.5
C-H: COC(=O)c1[c]ccc(C(=O)OCC(=O)O)c1 + hydrogen atom, [H]; 476.8
C-H: COC(=O)c1cc[c]c(C(=O)OCC(=O)O)c1 + hydrogen atom, [H]; 477.0
C-H: COC(=O)c1[c]c(C(=O)OCC(=O)O)ccc1 + hydrogen atom, [H]; 480.3